# Bond dissociation enthalpies of COC1CCCCC1 (computed, gas phase, 298.15 K, ±0.5 kcal/mol)

bond: radicals formed; bond dissociation enthalpy (kcal/mol)
C-O: [CH3] + [O]C1CCCCC1; 83.3
C-O: C[O] + [CH]1CCCCC1; 86.6
C-H: [CH2]OC1CCCCC1 + [H]; 95.4
C-H: CO[C]1CCCCC1 + [H]; 95.1
C-H: COC1[CH]CCCC1 + [H]; 99.6
C-H: COC1C[CH]CCC1 + [H]; 98.9
C-H: COC1CC[CH]CC1 + [H]; 99.2